Reaction enthalpies from bond strengths, calculated (isolated molecules, 298.15 K, bond dissociation enthalpies in kJ/mol, ±2 kJ/mol)

CS(=O)(=O)OCC1CO1 + [H][H] -> CC1CO1 + CS(=O)(=O)O; broken C-O in CS(=O)(=O)OCC1CO1 354.2, H-H in [H][H] 435.4; formed C-H in CC1CO1 417.1, O-H in CS(=O)(=O)O 452.1; ΔH 789.6 - 869.2 = -79.6 kJ/mol

CC(=O)O[SiH2]OCS + O -> OOCS + CC(=O)O[SiH3]; broken O-Si in CC(=O)O[SiH2]OCS 506.1, O-H in O 496.4; formed O-O in OOCS 187.2, Si-H in CC(=O)O[SiH3] 392.8; ΔH 1002.5 - 580.0 = 422.5 kJ/mol

CCc1ccc(C(C)(C)C)s1 + BrBr -> CC(C)(C)c1ccc(Br)s1 + CCBr; broken C-C in CCc1ccc(C(C)(C)C)s1 447.7, Br-Br in BrBr 192.5; formed C-Br in CC(C)(C)c1ccc(Br)s1 350.3, C-Br in CCBr 296.5; ΔH 640.2 - 646.8 = -6.6 kJ/mol